## Electron affinities of radicals, computed (gas phase, 298.15 K, machine-learned potential, ±1.9 kJ/mol)

radical: anion, electron affinity (kJ/mol)
Cc1ccc(C[NH])o1: Cc1ccc(C[NH-])o1, 86
N[CH]C(=O)C1CCC1: N[CH-]C(=O)C1CCC1, 114
[NH]CC(=O)C1CCC1: [NH-]CC(=O)C1CCC1, 124
C#CN[C](C)C(=O)O: C#CN[C-](C)C(=O)O, 130
Cc1nc[nH]c1[O]: Cc1nc[nH]c1[O-], 155
NCC(=O)[C]1CCC1: NCC(=O)[C-]1CCC1, 161
[CH2]C(=O)c1ccc(O)o1: [CH2-]C(=O)c1ccc(O)o1, 198
O=CCC(=O)[CH]C1CC1: O=CCC(=O)[CH-]C1CC1, 198
[CH2]C(=O)c1coc(F)n1: [CH2-]C(=O)c1coc(F)n1, 218
[S]C12CCCOC1CC2: [S-]C12CCCOC1CC2, 219
CC(=O)c1ccc([O])o1: CC(=O)c1ccc([O-])o1, 244
[CH2]C(=O)n1ccnc1: [CH2-]C(=O)n1ccnc1, 247
C#C[N]C(C)C(=O)O: C#C[N-]C(C)C(=O)O, 251
[C]#CNC(C)C(=O)O: [C-]#CNC(C)C(=O)O, 271
O=C[CH]C(=O)CC1CC1: O=C[CH-]C(=O)CC1CC1, 285
Cc1cc(C([O])=O)no1: Cc1cc(C(=O)[O-])no1, 369